Calculated conformers of C[S@](=O)[C@@H]1COC(=O)[C@@H]1c1cccs1 (isolated molecules, atoms numbered as in the SMILES, hydrogens last, ±0.4 kJ/mol):

conformer	shape	ΔE (kJ/mol)
1	C1-S2-C4-C5 63°; C7-C9-C10-C11 -163°	0.00
2	C1-S2-C4-C5 59°; C7-C9-C10-C11 -1°	0.10
3	C1-S2-C4-C5 -64°; C7-C9-C10-C11 -27°	8.15
4	C1-S2-C4-C5 -171°; C7-C9-C10-C11 -30°	11.42
5	C1-S2-C4-C5 41°; C7-C9-C10-C11 -26°	13.10